Computed vibrations of c1cc2cncnc2cn1, C7H5N3 (isolated molecules, harmonic)

Frequencies (harmonic, cm-1): 170, 175, 369, 377, 471, 484, 510, 556, 654, 674, 806, 807, 830, 832, 944, 958, 960, 995, 1008, 1048, 1096, 1174, 1228, 1265, 1301, 1344, 1384, 1410, 1428, 1471, 1510, 1598, 1623, 1660, 3157, 3180, 3186, 3198, 3204
Zero-point energy: 293 kJ/mol
Entropy at 298.15 K (vibrations below 60 cm^-1 counted as 60): 340.1 J/(mol K)
Rotational constants (GHz): 3.344, 1.288, 0.930